Calculated positions (Å) and forces (eV/Å, ±0.009), distorted molecules. Atoms in the order of the SMILES, hydrogens last

C=C(C)COC(=S)CCCl

Energy above the relaxed shape: 0.248 eV

atom x y z Fx Fy Fz
C1 2.791 -1.659 0.863 0.003 0.001 0.002
C2 1.571 -1.436 0.374 0.011 0.006 -0.001
C3 0.398 -2.331 0.634 -0.024 0.011 0.014
C4 1.320 -0.267 -0.523 -0.004 -0.063 0.002
O5 0.286 0.529 0.093 0.181 -0.140 -0.126
C6 -0.285 1.483 -0.628 -0.309 0.028 0.878
S7 0.113 1.907 -2.152 -0.163 0.050 0.161
C8 -1.402 2.101 0.229 -0.307 2.088 -5.679
C9 -2.759 1.758 -0.435 0.385 -0.071 0.831
Cl10 -3.057 0.001 -0.306 -0.092 -0.085 -0.050
H11 3.611 -0.986 0.655 -0.002 0.002 -0.002
H12 2.997 -2.523 1.478 0.005 -0.003 0.003
H13 0.673 -3.159 1.283 0.003 0.008 -0.006
H14 -0.414 -1.771 1.100 0.019 -0.018 -0.011
H15 0.009 -2.734 -0.303 -0.001 -0.002 0.000
H16 0.959 -0.579 -1.505 0.006 -0.001 0.022
H17 2.205 0.351 -0.659 0.013 0.012 -0.006
H18 -1.298 3.208 0.079 -0.055 -0.845 0.518
H19 -1.349 1.820 1.189 0.178 -1.041 3.391
H20 -2.807 2.011 -1.490 0.248 0.074 0.091
H21 -3.560 2.251 0.106 -0.092 -0.010 -0.033

Bond to hydrogen, length, relaxed length, force on H away from its neighbour:
C1–H11 1.081 1.081 0.000
C1–H12 1.080 1.080 0.005
C3–H13 1.087 1.087 -0.009
C3–H14 1.091 1.091 -0.028
C3–H15 1.092 1.092 0.001
C4–H16 1.092 1.092 -0.021
C4–H17 1.088 1.088 0.018
C8–H18 1.122 1.089 -0.908
C8–H19 1.002 1.088 3.551
C9–H20 1.086 1.086 -0.082
C9–H21 1.085 1.085 0.047

NC(=O)CC(=S)S

Energy above the relaxed shape: 0.521 eV

atom x y z Fx Fy Fz
N1 -0.436 1.780 -0.402 0.039 0.005 -0.037
C2 -0.806 0.584 0.112 -0.034 -0.022 0.007
O3 -1.544 0.468 1.072 -0.034 0.061 -0.045
C4 -0.210 -0.626 -0.593 0.034 0.073 -0.276
C5 1.095 -1.035 0.056 -0.757 0.110 0.369
S6 2.510 -1.035 -0.750 -0.177 -0.113 0.436
S7 0.870 -1.481 1.745 7.081 -1.718 -0.874
H8 0.285 1.840 -1.096 -0.023 -0.002 0.016
H9 -0.699 2.609 0.100 -0.006 0.021 0.008
H10 -0.931 -1.436 -0.499 0.004 0.003 -0.014
H11 -0.018 -0.423 -1.643 -0.044 0.011 -0.016
H12 -0.269 -1.209 1.922 -6.083 1.571 0.426

Bond to hydrogen, length, relaxed length, force on H away from its neighbour:
N1–H8 1.003 1.003 -0.028
N1–H9 1.004 1.004 0.023
C4–H10 1.088 1.088 -0.006
C4–H11 1.087 1.087 0.010
S7–H12 1.184 1.345 6.275

C[S@](=O)[C@@H](CC=O)Cc1ccncc1

Energy above the relaxed shape: 0.405 eV

atom x y z Fx Fy Fz
C1 1.116 0.288 3.475 1.016 0.348 0.704
S2 2.039 0.083 1.961 -0.101 0.880 -0.377
O3 2.671 1.412 1.653 -0.273 -0.729 0.273
C4 0.595 -0.040 0.845 1.230 -1.590 -0.980
C5 -0.199 1.202 0.785 -1.743 0.497 0.179
C6 -1.490 1.133 1.612 1.215 -2.225 0.500
O7 -1.816 0.134 2.257 0.165 1.784 -0.962
C8 1.208 -0.437 -0.518 0.872 2.542 -1.153
C9 0.175 -0.640 -1.593 -0.313 -0.626 0.783
C10 -0.770 -1.637 -1.421 -0.756 -0.545 -0.623
C11 -1.759 -1.830 -2.414 0.645 -1.338 2.613
N12 -1.846 -1.094 -3.456 -0.645 1.767 -2.651
C13 -0.984 -0.087 -3.626 1.089 0.253 -0.092
C14 0.071 0.146 -2.729 -0.601 0.190 -0.367
H15 0.566 1.224 3.456 0.069 0.073 -0.007
H16 1.895 0.310 4.264 -0.597 0.096 -0.345
H17 0.450 -0.537 3.634 -0.283 -0.445 0.005
H18 0.031 -0.904 1.198 -0.217 0.145 0.221
H19 0.387 2.043 1.126 0.281 0.486 0.178
H20 -0.536 1.482 -0.232 0.283 -0.271 0.250
H21 -2.058 2.042 1.582 -0.833 0.585 0.182
H22 1.902 0.412 -0.882 -0.964 -1.067 0.709
H23 1.858 -1.284 -0.455 0.198 -0.740 0.321
H24 -0.760 -2.302 -0.570 0.074 0.048 0.115
H25 -2.504 -2.623 -2.320 0.267 0.125 0.119
H26 -1.061 0.521 -4.547 -0.144 -0.457 0.675
H27 0.781 0.943 -2.864 0.070 0.214 -0.270

Bond to hydrogen, length, relaxed length, force on H away from its neighbour:
C1–H15 1.086 1.087 0.028
C1–H16 1.109 1.088 -0.663
C1–H17 1.072 1.087 0.519
C4–H18 1.091 1.092 0.069
C5–H19 1.080 1.096 0.587
C5–H20 1.107 1.095 -0.384
C6–H21 1.072 1.104 0.932
C8–H22 1.155 1.091 -1.586
C8–H23 1.070 1.092 0.725
C10–H24 1.080 1.082 0.062
C11–H25 1.092 1.082 -0.263
C13–H26 1.106 1.082 -0.803
C14–H27 1.076 1.082 0.239

C#CC[C@H]1CC[C@@H](c2ccc(Cl)cc2)C1=O

Energy above the relaxed shape: 7.018 eV

atom x y z Fx Fy Fz
C1 2.542 -0.113 -0.849 3.850 -16.787 -9.086
C2 2.273 0.806 -0.317 -2.125 7.001 3.796
C3 1.988 1.820 0.439 1.455 11.379 5.894
C4 0.590 2.188 0.780 -2.180 -5.068 -2.434
C5 -0.284 2.168 -0.467 -0.096 2.314 -2.603
C6 -1.603 1.603 -0.058 -2.122 -1.187 1.950
C7 -1.237 0.365 1.051 -1.527 -0.082 -5.965
C8 -1.002 -1.049 0.201 -3.096 11.295 1.015
C9 -0.962 -1.086 -1.083 -2.188 3.834 -6.717
C10 -0.572 -2.203 -1.683 0.474 -5.042 -6.759
C11 -0.218 -3.349 -1.039 0.738 0.957 5.920
Cl12 0.264 -4.867 -1.653 -0.134 0.210 -0.414
C13 -0.148 -3.134 0.484 0.643 -3.741 -5.190
C14 -0.555 -1.953 0.913 2.726 -5.579 10.431
C15 0.034 0.858 1.601 -2.300 4.382 -4.846
O16 0.521 0.649 2.604 3.051 -2.414 6.353
H17 2.682 -1.205 -1.318 -0.254 3.499 1.283
H18 2.473 1.865 1.493 -0.067 -0.705 -1.734
H19 2.431 2.929 -0.013 -0.705 -2.927 0.781
H20 0.314 2.984 1.399 0.509 1.348 0.953
H21 0.091 1.501 -1.343 -0.053 1.263 1.654
H22 -0.388 3.308 -0.898 0.169 -2.764 0.783
H23 -2.244 2.321 0.536 0.893 -0.465 -0.448
H24 -2.318 1.270 -0.867 1.086 0.130 0.720
H25 -2.148 0.284 1.596 -0.035 -0.353 1.294
H26 -1.350 -0.274 -1.859 0.930 -1.444 2.232
H27 -0.641 -2.476 -2.885 0.120 1.626 2.892
H28 0.189 -3.976 1.051 0.099 -0.021 0.517
H29 -0.534 -1.749 2.076 0.136 -0.657 -2.273

Bond to hydrogen, length, relaxed length, force on H away from its neighbour:
C1–H17 1.197 1.062 -3.725
C3–H18 1.161 1.090 -1.629
C3–H19 1.277 1.091 -3.063
C4–H20 1.045 1.095 1.456
C5–H21 1.163 1.091 -1.987
C5–H22 1.223 1.088 -2.866
C6–H23 1.131 1.091 -1.037
C6–H24 1.130 1.088 -1.241
C7–H25 1.065 1.089 0.719
C9–H26 1.188 1.081 -2.748
C10–H27 1.235 1.079 -3.182
C13–H28 1.070 1.080 0.322
C14–H29 1.181 1.082 -2.350

CC(=O)[C@H]1CC[C@H]([C@H]2CO2)C1=O

Energy above the relaxed shape: 11.571 eV

atom x y z Fx Fy Fz
C1 2.457 1.209 -1.951 9.377 -18.474 3.445
C2 1.889 0.022 -0.890 11.933 1.393 0.073
O3 2.984 -0.452 -0.231 -6.499 1.245 -2.403
C4 0.528 -0.431 -0.784 3.822 3.059 -3.301
C5 0.451 -1.663 -0.202 -3.915 0.670 6.205
C6 0.129 -1.069 1.355 4.727 -2.736 1.617
C7 -0.719 0.151 1.285 12.867 3.814 0.024
C8 -1.972 -0.118 1.090 -9.849 -1.787 2.789
C9 -2.967 0.758 0.543 -0.879 2.915 -2.148
O10 -2.679 -0.413 -0.111 3.058 -2.908 -1.873
C11 -0.028 0.670 -0.151 -4.999 8.795 6.380
O12 -0.135 1.952 -0.310 1.240 -5.362 -1.107
H13 3.350 1.594 -1.855 4.826 0.762 0.940
H14 1.915 1.787 -1.894 -16.805 18.449 2.134
H15 2.217 0.805 -2.797 -0.363 -2.581 -5.374
H16 0.079 -0.349 -1.684 -1.011 0.011 -3.787
H17 -0.451 -1.964 -0.610 -1.412 -2.643 -0.245
H18 1.335 -2.133 -0.143 2.488 -2.396 -0.278
H19 1.362 -0.932 1.935 -3.698 0.131 -2.072
H20 -0.231 -1.853 1.998 -0.581 -0.370 0.143
H21 -0.289 0.977 2.310 -1.989 -2.298 -3.351
H22 -2.298 -0.659 1.985 -0.806 -0.526 -0.485
H23 -4.026 0.585 0.644 -0.351 1.575 1.473
H24 -2.529 1.634 -0.047 -1.181 -0.739 1.199

Bond to hydrogen, length, relaxed length, force on H away from its neighbour:
C1–H13 0.977 1.085 4.803
C1–H14 0.794 1.090 25.042
C1–H15 0.968 1.090 5.865
C4–H16 1.009 1.090 3.828
C5–H17 1.035 1.089 2.096
C5–H18 1.003 1.087 3.299
C6–H19 1.369 1.090 -4.194
C6–H20 1.076 1.089 0.549
C7–H21 1.385 1.091 -4.469
C8–H22 1.095 1.086 0.103
C9–H23 1.078 1.081 0.230
C9–H24 1.143 1.081 -1.637

OB(O)Cc1cccc(F)c1

Energy above the relaxed shape: 0.240 eV

atom x y z Fx Fy Fz
O1 -2.468 -1.279 -2.389 -3.383 1.927 -2.586
B2 -1.705 -0.531 -1.598 1.175 0.217 1.055
O3 -1.865 0.818 -1.495 -0.183 -0.013 -0.163
C4 -0.605 -1.343 -0.797 0.220 0.129 0.189
C5 0.226 -0.489 0.115 -0.005 -0.074 0.003
C6 -0.171 -0.249 1.432 0.001 0.020 0.028
C7 0.563 0.597 2.257 -0.001 -0.008 -0.034
C8 1.710 1.225 1.786 -0.005 0.010 0.044
C9 2.088 0.979 0.480 0.001 -0.008 -0.040
F10 3.194 1.574 0.004 0.010 0.003 0.000
C11 1.375 0.143 -0.361 0.022 0.029 0.020
H12 -3.156 -0.639 -2.872 2.158 -2.237 1.473
H13 -1.241 1.216 -0.884 -0.005 -0.025 -0.006
H14 -1.109 -2.130 -0.232 -0.009 0.016 0.011
H15 0.028 -1.858 -1.523 -0.003 0.020 0.000
H16 -1.061 -0.732 1.814 0.004 -0.001 -0.003
H17 0.242 0.767 3.274 -0.002 0.002 0.015
H18 2.299 1.885 2.404 0.004 -0.001 0.000
H19 1.724 -0.012 -1.373 0.002 -0.005 -0.009

Bond to hydrogen, length, relaxed length, force on H away from its neighbour:
O1–H12 1.057 0.960 -3.434
O3–H13 0.960 0.960 -0.017
C4–H14 1.092 1.092 -0.002
C4–H15 1.092 1.092 -0.011
C6–H16 1.082 1.082 -0.004
C7–H17 1.080 1.080 0.015
C8–H18 1.079 1.079 0.002
C11–H19 1.082 1.082 0.010

CC(=O)N[C@H]1C(=O)N[C@@H]1Cl

Energy above the relaxed shape: 10.237 eV

atom x y z Fx Fy Fz
C1 -0.558 -0.850 -2.360 -7.187 6.718 -17.229
C2 -0.164 -0.665 -1.225 11.326 7.792 17.210
O3 1.247 -0.651 -0.955 -7.568 -0.905 -0.690
N4 -1.015 0.201 -0.274 18.723 -0.562 1.513
C5 -0.481 0.364 1.033 -0.355 -1.565 -0.047
C6 0.360 -0.907 1.785 -1.315 1.646 -0.017
O7 0.023 -2.061 2.005 2.064 3.501 -0.375
N8 1.506 0.292 2.080 -13.787 -0.709 -6.837
C9 0.787 1.160 1.145 2.877 1.544 3.621
Cl10 0.499 2.932 2.143 -0.172 -1.295 -0.715
H11 -0.605 -1.717 -2.671 0.291 -8.851 -2.891
H12 0.073 -0.268 -3.372 -1.346 -1.538 3.332
H13 -1.736 -0.546 -2.815 2.863 -0.293 2.207
H14 -1.770 0.035 -0.533 -16.104 -2.718 -3.675
H15 -1.343 0.726 1.609 0.812 0.039 0.545
H16 2.185 -0.017 2.510 9.470 -2.329 4.836
H17 1.429 1.642 0.427 -0.592 -0.475 -0.788

Bond to hydrogen, length, relaxed length, force on H away from its neighbour:
C1–H11 0.922 1.088 9.280
C1–H12 1.327 1.085 -3.856
C1–H13 1.299 1.089 -3.438
N4–H14 0.815 1.003 16.634
C5–H15 1.098 1.088 -0.339
N8–H16 0.861 1.006 10.719
C9–H17 1.077 1.083 -0.040

N#CCC(=O)OCN

Energy above the relaxed shape: 1.528 eV

atom x y z Fx Fy Fz
N1 -1.816 -0.635 2.707 0.178 -0.508 -1.705
C2 -1.551 -1.043 1.640 0.522 0.594 2.205
C3 -1.123 -1.682 0.407 -5.705 0.731 -1.748
C4 -0.513 -0.755 -0.623 1.719 1.453 4.530
O5 -0.434 -0.876 -1.762 -0.668 -1.919 -5.847
O6 0.105 0.241 -0.026 1.581 1.504 1.487
C7 1.166 1.156 -0.882 -4.859 2.767 2.897
N8 1.783 2.107 -0.054 -0.276 -1.399 -1.160
H9 -0.623 -2.588 0.595 0.708 -0.951 -0.073
H10 -2.296 -1.926 -0.070 3.409 0.076 0.958
H11 1.710 0.490 -1.355 2.977 -3.097 -1.960
H12 0.423 1.609 -1.519 0.370 0.295 -0.439
H13 1.100 2.750 0.287 -0.041 0.300 0.498
H14 2.348 1.681 0.656 0.085 0.154 0.356

Bond to hydrogen, length, relaxed length, force on H away from its neighbour:
C3–H9 1.052 1.091 1.143
C3–H10 1.290 1.086 -3.470
C7–H11 0.981 1.085 4.696
C7–H12 1.078 1.085 0.128
N8–H13 0.998 1.008 0.391
N8–H14 1.002 1.009 0.235